Enthalpies of isomers (computed, gas phase, 298.15 K, machine-learned potential, ±3 kJ/mol)

C16H20

isomer	ΔH relative to the lowest isomer listed (kJ/mol)
C(=C\[C@]12CCCC[C@H]1CC2)/c1ccccc1	148.9
CCc1ccc2cccc(C(C)(C)C)c2c1	21.7
CCc1cccc2ccc(C(C)(C)C)cc12	0.0
CC(C)c1ccc2cccc(C(C)C)c2c1	4.2

C16H17N3S

isomer	ΔH relative to the lowest isomer listed (kJ/mol)
CC(C)(C)[C@H](Sc1ccnnc1)c1ccccc1C#N	110.5
c1ccc(CNc2cnc3c(c2)C[C@H]2CCS[C@@H]32)nc1	0.0